Effects of one substituent, calculated (isolated molecules, 298.15 K, machine-learned potential, ±0.5 kcal/mol):

Bond dissociation enthalpy

substituent: molecule | product | bond dissociation enthalpy (kcal/mol)
- phenyl: FC(F)(F)C1=CC1c1ccccc1 | FC(F)(F)C1=C[C]1c1ccccc1 + [H] | 92.8
- ethynyl: C#CC1C=C1C(F)(F)F | C#C[C]1C=C1C(F)(F)F + [H] | 95.7
- cyano: N#CC1C=C1C(F)(F)F | N#C[C]1C=C1C(F)(F)F + [H] | 98.3
- cyclopropyl: FC(F)(F)C1=CC1C1CC1 | FC(F)(F)C1=C[C]1C1CC1 + [H] | 99.7
- methoxycarbonyl: COC(=O)C1C=C1C(F)(F)F | COC(=O)[C]1C=C1C(F)(F)F + [H] | 100.7
- hydroxymethyl: OCC1C=C1C(F)(F)F | OC[C]1C=C1C(F)(F)F + [H] | 100.9
- methoxy: COC1C=C1C(F)(F)F | CO[C]1C=C1C(F)(F)F + [H] | 101.5
- H: FC(F)(F)C1=CC1 | FC(F)(F)C1=C[CH]1 + [H] | 101.6

- H: C#CC(C)O | C#C[CH]C + [OH] | 82.4
- methyl: C#CC(O)CC | C#C[CH]CC + [OH] | 82.9
- difluoromethyl: C#CC(O)CC(F)F | C#C[CH]CC(F)F + [OH] | 82.9
- formyl: C#CC(O)CC=O | C#C[CH]CC=O + [OH] | 83.2
- cyanomethyl: C#CC(O)CCC#N | C#C[CH]CCC#N + [OH] | 83.3
- 4-(trifluoromethyl)phenyl: C#CC(O)Cc1ccc(C(F)(F)F)cc1 | C#C[CH]Cc1ccc(C(F)(F)F)cc1 + [OH] | 83.5
- carboxy: C#CC(O)CC(=O)O | C#C[CH]CC(=O)O + [OH] | 83.8
- acetyl: C#CC(O)CC(C)=O | C#C[CH]CC(C)=O + [OH] | 84.0
- methoxymethyl: C#CC(O)CCOC | C#C[CH]CCOC + [OH] | 84.4

Deprotonation enthalpy

substituent: molecule | product | deprotonation enthalpy (kcal/mol)
- nitro: CC(C)(C)CCCCC[N+](=O)[O-] | CC(C)(C)CCCC[CH-][N+](=O)[O-] | 353.6
- acetyl: CC(=O)CCCCCC(C)(C)C | CC(=O)[CH-]CCCCC(C)(C)C | 361.1
- formyl: CC(C)(C)CCCCCC=O | CC(C)(C)CCCC[CH-]C=O | 361.4
- methylsulfonyl: CC(C)(C)CCCCCS(C)(=O)=O | CC(C)(C)CCCC[CH-]S(C)(=O)=O | 366.2
- carboxy: CC(C)(C)CCCCCC(=O)O | CC(C)(C)CCCC[CH-]C(=O)O | 368.4
- carbamoyl: CC(C)(C)CCCCCC(N)=O | CC(C)(C)CCCC[CH-]C(N)=O | 369.5
- methoxycarbonyl: COC(=O)CCCCCC(C)(C)C | COC(=O)[CH-]CCCCC(C)(C)C | 371.2
- cyano: CC(C)(C)CCCCCC#N | CC(C)(C)CCCC[CH-]C#N | 372.9